Effects of one substituent, computed (isolated molecules, 298.15 K, from a machine-learned potential, ±2 kJ/mol):

**Addition of methanol to the carbonyl group with CO**

{"substituent": "isopropenyl", "molecule": "C=C(C)CC(=O)CC(O)c1ccccc1", "product": "C=C(C)CC(O)(CC(O)c1ccccc1)OC", "reaction_enthalpy_kj_per_mol": -32.3}
{"substituent": "isopropyl", "molecule": "CC(C)CC(=O)CC(O)c1ccccc1", "product": "COC(O)(CC(C)C)CC(O)c1ccccc1", "reaction_enthalpy_kj_per_mol": -20.9}
{"substituent": "methoxycarbonyl", "molecule": "COC(=O)CC(=O)CC(O)c1ccccc1", "product": "COC(=O)CC(O)(CC(O)c1ccccc1)OC", "reaction_enthalpy_kj_per_mol": -39.1}
{"substituent": "amino", "molecule": "NCC(=O)CC(O)c1ccccc1", "product": "COC(O)(CN)CC(O)c1ccccc1", "reaction_enthalpy_kj_per_mol": -47.8}
{"substituent": "H", "molecule": "CC(=O)CC(O)c1ccccc1", "product": "COC(C)(O)CC(O)c1ccccc1", "reaction_enthalpy_kj_per_mol": -39.5}
{"substituent": "carboxymethyl", "molecule": "O=C(O)CCC(=O)CC(O)c1ccccc1", "product": "COC(O)(CCC(=O)O)CC(O)c1ccccc1", "reaction_enthalpy_kj_per_mol": -28.3}
{"substituent": "propynyl", "molecule": "CC#CCC(=O)CC(O)c1ccccc1", "product": "CC#CCC(O)(CC(O)c1ccccc1)OC", "reaction_enthalpy_kj_per_mol": -47.1}

**Bond dissociation enthalpy**

{"substituent": "amino", "molecule": "CN(C)[SiH2]CN", "product": "CN(C)[SiH2][CH]N + [H]", "bond_dissociation_enthalpy_kj_per_mol": 353.4}
{"substituent": "propynyl", "molecule": "CC#CC[SiH2]N(C)C", "product": "CC#C[CH][SiH2]N(C)C + [H]", "bond_dissociation_enthalpy_kj_per_mol": 367.4}
{"substituent": "allyl", "molecule": "C=CCC[SiH2]N(C)C", "product": "C=CC[CH][SiH2]N(C)C + [H]", "bond_dissociation_enthalpy_kj_per_mol": 407.5}
{"substituent": "ethyl", "molecule": "CCC[SiH2]N(C)C", "product": "CC[CH][SiH2]N(C)C + [H]", "bond_dissociation_enthalpy_kj_per_mol": 404.5}
{"substituent": "H", "molecule": "C[SiH2]N(C)C", "product": "[CH2][SiH2]N(C)C + [H]", "bond_dissociation_enthalpy_kj_per_mol": 423.3}
{"substituent": "trifluoromethoxy", "molecule": "CN(C)[SiH2]COC(F)(F)F", "product": "CN(C)[SiH2][CH]OC(F)(F)F + [H]", "bond_dissociation_enthalpy_kj_per_mol": 395.4}
{"substituent": "trimethylsilyl", "molecule": "CN(C)[SiH2]C[Si](C)(C)C", "product": "CN(C)[SiH2][CH][Si](C)(C)C + [H]", "bond_dissociation_enthalpy_kj_per_mol": 414.1}

**Proton affinity**

{"substituent": "ethynyl", "molecule": "C#CC(O)C(=O)OCCC", "product": "C#CC(O)C(=[OH+])OCCC", "proton_affinity_kj_per_mol": 842.5}
{"substituent": "trifluoromethyl", "molecule": "CCCOC(=O)C(O)C(F)(F)F", "product": "CCCOC(=[OH+])C(O)C(F)(F)F", "proton_affinity_kj_per_mol": 813.1}
{"substituent": "isopropyl", "molecule": "CCCOC(=O)C(O)C(C)C", "product": "CCCOC(=[OH+])C(O)C(C)C", "proton_affinity_kj_per_mol": 862.4}
{"substituent": "amino", "molecule": "CCCOC(=O)C(N)O", "product": "CCCOC(=[OH+])C(N)O", "proton_affinity_kj_per_mol": 856.6}
{"substituent": "H", "molecule": "CCCOC(=O)CO", "product": "CCCOC(=[OH+])CO", "proton_affinity_kj_per_mol": 844.4}
{"substituent": "methylthio", "molecule": "CCCOC(=O)C(O)SC", "product": "CCCOC(=[OH+])C(O)SC", "proton_affinity_kj_per_mol": 849.7}
{"substituent": "methyl", "molecule": "CCCOC(=O)C(C)O", "product": "CCCOC(=[OH+])C(C)O", "proton_affinity_kj_per_mol": 855.3}
{"substituent": "bromo", "molecule": "CCCOC(=O)C(O)Br", "product": "CCCOC(=[OH+])C(O)Br", "proton_affinity_kj_per_mol": 818.7}
{"substituent": "mercapto", "molecule": "CCCOC(=O)C(O)S", "product": "CCCOC(=[OH+])C(O)S", "proton_affinity_kj_per_mol": 838.3}
{"substituent": "formyl", "molecule": "CCCOC(=O)C(O)C=O", "product": "CCCOC(=[OH+])C(O)C=O", "proton_affinity_kj_per_mol": 837.5}
{"substituent": "vinyl", "molecule": "C=CC(O)C(=O)OCCC", "product": "C=CC(O)C(=[OH+])OCCC", "proton_affinity_kj_per_mol": 855.6}
{"substituent": "nitro", "molecule": "CCCOC(=O)C(O)[N+](=O)[O-]", "product": "CCCOC(=[OH+])C(O)[N+](=O)[O-]", "proton_affinity_kj_per_mol": 795.1}
{"substituent": "ethyl", "molecule": "CCCOC(=O)C(O)CC", "product": "CCCOC(=[OH+])C(O)CC", "proton_affinity_kj_per_mol": 860.0}
{"substituent": "cyano", "molecule": "CCCOC(=O)C(O)C#N", "product": "CCCOC(=[OH+])C(O)C#N", "proton_affinity_kj_per_mol": 793.6}
{"substituent": "methoxycarbonyl", "molecule": "CCCOC(=O)C(O)C(=O)OC", "product": "CCCOC(=[OH+])C(O)C(=O)OC", "proton_affinity_kj_per_mol": 858.8}
{"substituent": "fluoro", "molecule": "CCCOC(=O)C(O)F", "product": "CCCOC(=[OH+])C(O)F", "proton_affinity_kj_per_mol": 809.3}
{"substituent": "tert-butyl", "molecule": "CCCOC(=O)C(O)C(C)(C)C", "product": "CCCOC(=[OH+])C(O)C(C)(C)C", "proton_affinity_kj_per_mol": 835.8}
{"substituent": "methylsulfonyl", "molecule": "CCCOC(=O)C(O)S(C)(=O)=O", "product": "CCCOC(=[OH+])C(O)S(C)(=O)=O", "proton_affinity_kj_per_mol": 830.0}
{"substituent": "carboxy", "molecule": "CCCOC(=O)C(O)C(=O)O", "product": "CCCOC(=[OH+])C(O)C(=O)O", "proton_affinity_kj_per_mol": 838.1}
{"substituent": "hydroxy", "molecule": "CCCOC(=O)C(O)O", "product": "CCCOC(=[OH+])C(O)O", "proton_affinity_kj_per_mol": 835.8}